Bond dissociation enthalpies (computed, isolated molecules, 298.15 K, some bonds left out, from a machine-learned potential, ±0.4 kcal/mol)

CC(C)CCN=O:

bond	radicals formed	bond dissociation enthalpy (kcal/mol)
C-N	[CH2]CC(C)C + [N]=O	40.2
C-C	[CH2]C(C)C + [CH2]N=O	60.0
C-H	CC(C)C[CH]N=O + hydrogen atom ([H])	69.2
C-C	isopropyl radical (C[CH]C) + [CH2]CN=O	86.4
C-C	methyl radical ([CH3]) + C[CH]CCN=O	88.2
C-H	C[C](C)CCN=O + hydrogen atom ([H])	96.8
C-H	CC(C)[CH]CN=O + hydrogen atom ([H])	97.6
C-H	[CH2]C(C)CCN=O + hydrogen atom ([H])	101.9

hexane (CCCCCC):

bond	radicals formed	bond dissociation enthalpy (kcal/mol)
C-C	ethyl radical ([CH2]C) + [CH2]CCC	88.3
C-C	[CH2]CC + [CH2]CC	88.7
C-C	methyl radical ([CH3]) + [CH2]CCCC	89.3
C-H	C[CH]CCCC + hydrogen atom ([H])	98.7
C-H	CC[CH]CCC + hydrogen atom ([H])	98.9
C-H	[CH2]CCCCC + hydrogen atom ([H])	101.3

C[Si](C)(C)CCC#N:

bond	radicals formed	bond dissociation enthalpy (kcal/mol)
C-C	[CH2][Si](C)(C)C + [CH2]C#N	80.5
C-H	C[Si](C)(C)C[CH]C#N + hydrogen atom ([H])	89.0
C-Si	C[Si](C)C + [CH2]CC#N	91.3
C-Si	methyl radical ([CH3]) + C[Si](C)CCC#N	93.2
C-H	C[Si](C)(C)[CH]CC#N + hydrogen atom ([H])	98.0
C-H	[CH2][Si](C)(C)CCC#N + hydrogen atom ([H])	101.3
C-C	[CH2]C[Si](C)(C)C + [C]#N	118.5

C=C(C)CN(C)C=O:

bond	radicals formed	bond dissociation enthalpy (kcal/mol)
C-N	[CH2]C(=C)C + C[N]C=O	81.0
C-H	C=C(C)[CH]N(C)C=O + hydrogen atom ([H])	85.4
C-H	[CH2]C(=C)CN(C)C=O + hydrogen atom ([H])	89.1
C-C	C=[C]C + [CH2]N(C)C=O	92.3
C-N	C=C(C)C[N]C=O + methyl radical ([CH3])	93.6
C-H	[CH2]N(C=O)CC(=C)C + hydrogen atom ([H])	93.6
C-H	C=C(C)CN(C)[C]=O + hydrogen atom ([H])	94.2
C-N	C=C(C)C[N]C + formyl radical ([CH]=O)	94.8
C-C	C=[C]CN(C)C=O + methyl radical ([CH3])	101.6
C-H	[CH]=C(C)CN(C)C=O + hydrogen atom ([H])	112.1

C[N+]([O-])=CO:

bond	radicals formed	bond dissociation enthalpy (kcal/mol)
C-H	[CH2][N+]([O-])=CO + hydrogen atom ([H])	93.7
C-O	[CH]=[N+](C)[O-] + hydroxyl radical ([OH])	121.9

CN(C)CCCl:

bond	radicals formed	bond dissociation enthalpy (kcal/mol)
C-N	methyl radical ([CH3]) + C[N]CCCl	77.5
C-N	C[N]C + [CH2]CCl	78.4
C-C	[CH2]N(C)C + [CH2]Cl	79.6
C-Cl	[CH2]CN(C)C + chlorine atom ([Cl])	83.9
C-H	CN(C)[CH]CCl + hydrogen atom ([H])	88.3
C-H	[CH2]N(C)CCCl + hydrogen atom ([H])	92.1
C-H	CN(C)C[CH]Cl + hydrogen atom ([H])	97.5

COCN=CCF:

bond	radicals formed	bond dissociation enthalpy (kcal/mol)
C-N	[CH2]OC + [N]=CCF	75.6
C-O	methoxy radical (C[O]) + [CH2]N=CCF	76.1
C-H	CO[CH]N=CCF + hydrogen atom ([H])	79.1
C-O	methyl radical ([CH3]) + [O]CN=CCF	82.8
C-H	COCN=C[CH]F + hydrogen atom ([H])	88.2
C-C	[CH]=NCOC + [CH2]F	90.7
C-H	[CH2]OCN=CCF + hydrogen atom ([H])	96.8
C-H	COCN=[C]CF + hydrogen atom ([H])	98.5
C-F	[CH2]C=NCOC + fluorine atom ([F])	99.5

COC(=O)C=CC(F)F:

bond	radicals formed	bond dissociation enthalpy (kcal/mol)
C-H	COC(=O)C=C[C](F)F + hydrogen atom ([H])	85.9
C-O	methyl radical ([CH3]) + [O]C(=O)C=CC(F)F	89.3
C-H	[CH2]OC(=O)C=CC(F)F + hydrogen atom ([H])	99.4
C-O	methoxy radical (C[O]) + O=[C]C=CC(F)F	100.9
C-F	COC(=O)C=C[CH]F + fluorine atom ([F])	101.0
C-C	CO[C]=O + [CH]=CC(F)F	104.9
C-C	[CH]=CC(=O)OC + F[CH]F	104.9
C-H	COC(=O)C=[C]C(F)F + hydrogen atom ([H])	112.7
C-H	COC(=O)[C]=CC(F)F + hydrogen atom ([H])	112.9